## Conformers (computed, isolated molecules, atoms numbered as in the SMILES, hydrogens last, ±0.4 kJ/mol)

### FC(F)CC(=S)[C@@H]1CO1

conformer	shape	relative energy (kJ/mol)
1	F1-C2-C4-C5 -179°; C2-C4-C5-S6 -103°; C4-C5-C7-C8 53°	0.00
2	F1-C2-C4-C5 -65°; C2-C4-C5-S6 -62°; C4-C5-C7-C8 47°	1.41
3	F1-C2-C4-C5 -54°; C2-C4-C5-S6 122°; C4-C5-C7-C8 68°	5.21
4	F1-C2-C4-C5 -52°; C2-C4-C5-S6 -87°; C4-C5-C7-C8 59°	9.13
5	F1-C2-C4-C5 -175°; C2-C4-C5-S6 169°; C4-C5-C7-C8 137°	18.28

### C#CC(=O)Oc1cnnc(F)c1

conformer	shape	relative energy (kJ/mol)
1	C2-C3-O5-C6 -178°; C3-O5-C6-C7 51°	0.00
2	C2-C3-O5-C6 9°; C3-O5-C6-C7 68°	12.38

### CNc1c(F)nc(C(N)=O)n1/C(=N/O)C(C)(C)C

conformer	shape	relative energy (kJ/mol)
1	C1-N2-C3-C4 -2°; N6-C7-C8-N9 1°; C7-C8-N9-H23 180°; C7-N11-C12-N13 105°; C12-N13-O14-H25 176°	0.00
2	C1-N2-C3-C4 93°; N6-C7-C8-N9 -7°; C7-C8-N9-H23 175°; C7-N11-C12-N13 -96°; C12-N13-O14-H25 -176°	0.51

### CC(=O)C[C@@H](C)C(N)=O

conformer	shape	relative energy (kJ/mol)
1	C1-C2-C4-C5 172°; C2-C4-C5-C6 165°; C4-C5-C7-N8 97°; C5-C7-N8-H19 -21°; hydrogen bond N8-H···O3 2.22 Å	0.00
2	C1-C2-C4-C5 -168°; C2-C4-C5-C6 72°; C4-C5-C7-N8 144°; C5-C7-N8-H19 175°	8.70

### CP(C)CC(=S)OCOc1ccccc1

conformer	shape	relative energy (kJ/mol)
1	C1-P2-C4-C5 -37°; P2-C4-C5-S6 -86°; C4-C5-O7-C8 -176°; C5-O7-C8-O9 84°; O7-C8-O9-C10 76°	0.00
2	C1-P2-C4-C5 175°; P2-C4-C5-S6 93°; C4-C5-O7-C8 173°; C5-O7-C8-O9 -179°; O7-C8-O9-C10 79°	3.58
3	C1-P2-C4-C5 66°; P2-C4-C5-S6 100°; C4-C5-O7-C8 -176°; C5-O7-C8-O9 -171°; O7-C8-O9-C10 78°	3.98
4	C1-P2-C4-C5 -66°; P2-C4-C5-S6 -77°; C4-C5-O7-C8 -174°; C5-O7-C8-O9 82°; O7-C8-O9-C10 74°	7.73
5	C1-P2-C4-C5 -178°; P2-C4-C5-S6 100°; C4-C5-O7-C8 178°; C5-O7-C8-O9 -179°; O7-C8-O9-C10 -77°	8.65

### O=C[C@@H](Cl)/C=C/[C@@H]1CO1

conformer	shape	relative energy (kJ/mol)
1	O1-C2-C3-Cl4 -127°; C2-C3-C5-C6 132°; C5-C6-C7-C8 -150°	0.00
2	O1-C2-C3-Cl4 -134°; C2-C3-C5-C6 123°; C5-C6-C7-C8 67°	1.56
3	O1-C2-C3-Cl4 133°; C2-C3-C5-C6 15°; C5-C6-C7-C8 70°	3.28
4	O1-C2-C3-Cl4 129°; C2-C3-C5-C6 118°; C5-C6-C7-C8 -41°	8.71
5	O1-C2-C3-Cl4 143°; C2-C3-C5-C6 -112°; C5-C6-C7-C8 -38°	8.72